Bonds broken and formed, computed (isolated molecules, 298.15 K, bond dissociation enthalpies in kJ/mol, machine-learned potential, ±2 kJ/mol)

CS(=O)(=O)C(O)(C#N)C[N+](=O)[O-] + C -> CC#N + CS(=O)(=O)C(O)C[N+](=O)[O-]: ΔH -29.0 kJ/mol
  broken: C-C in CS(=O)(=O)C(O)(C#N)C[N+](=O)[O-] 422.6, C-H in C 438.0
  formed: C-C in CC#N 511.7, C-H in CS(=O)(=O)C(O)C[N+](=O)[O-] 377.9